**Bond dissociation enthalpies (computed, isolated molecules, 298.15 K, some bonds left out, ±2 kJ/mol)**

**CC(C)(C)C1CCCC(C(F)(F)F)O1**

| bond | radicals formed | bond dissociation enthalpy (kJ/mol) |
| --- | --- | --- |
| C-C | C[C](C)C (tert-butyl radical) + FC(F)(F)C1CCC[CH]O1 | 358.1 |
| C-C | [CH3] (methyl radical) + C[C](C)C1CCCC(C(F)(F)F)O1 | 366.7 |
| C-H | CC(C)(C)C1CCC[C](C(F)(F)F)O1 + [H] (hydrogen atom) | 399.7 |
| C-H | CC(C)(C)[C]1CCCC(C(F)(F)F)O1 + [H] (hydrogen atom) | 400.8 |
| C-C | CC(C)(C)C1CCC[CH]O1 + F[C](F)F | 403.8 |
| C-H | CC(C)(C)C1C[CH]CC(C(F)(F)F)O1 + [H] (hydrogen atom) | 415.1 |
| C-H | CC(C)(C)C1[CH]CCC(C(F)(F)F)O1 + [H] (hydrogen atom) | 419.5 |
| C-H | CC(C)(C)C1CC[CH]C(C(F)(F)F)O1 + [H] (hydrogen atom) | 424.1 |
| C-H | [CH2]C(C)(C)C1CCCC(C(F)(F)F)O1 + [H] (hydrogen atom) | 426.8 |
| C-F | CC(C)(C)C1CCCC([C](F)F)O1 + [F] (fluorine atom) | 534.3 |

**CC(C)(C)C1CCCC(CN)O1**

| bond | radicals formed | bond dissociation enthalpy (kJ/mol) |
| --- | --- | --- |
| C-C | CC(C)(C)C1CCC[CH]O1 + [CH2]N | 343.1 |
| C-C | C[C](C)C (tert-butyl radical) + NCC1CCC[CH]O1 | 354.4 |
| C-C | [CH3] (methyl radical) + C[C](C)C1CCCC(CN)O1 | 365.8 |
| C-N | [CH2]C1CCCC(C(C)(C)C)O1 + [NH2] (amino radical) | 366.3 |
| C-H | CC(C)(C)C1CCCC([CH]N)O1 + [H] (hydrogen atom) | 385.8 |
| C-H | CC(C)(C)[C]1CCCC(CN)O1 + [H] (hydrogen atom) | 398.6 |
| C-H | CC(C)(C)C1CCC[C](CN)O1 + [H] (hydrogen atom) | 400.1 |
| C-H | CC(C)(C)C1C[CH]CC(CN)O1 + [H] (hydrogen atom) | 414.0 |
| C-H | CC(C)(C)C1[CH]CCC(CN)O1 + [H] (hydrogen atom) | 418.4 |
| N-H | CC(C)(C)C1CCCC(C[NH])O1 + [H] (hydrogen atom) | 419.8 |
| C-H | CC(C)(C)C1CC[CH]C(CN)O1 + [H] (hydrogen atom) | 420.8 |
| C-H | [CH2]C(C)(C)C1CCCC(CN)O1 + [H] (hydrogen atom) | 430.1 |

**CC(C)(C)C1CCCC(CO)O1**

| bond | radicals formed | bond dissociation enthalpy (kJ/mol) |
| --- | --- | --- |
| C-C | C[C](C)C (tert-butyl radical) + OCC1CCC[CH]O1 | 355.2 |
| C-C | CC(C)(C)C1CCC[CH]O1 + [CH2]O | 363.5 |
| C-C | [CH3] (methyl radical) + C[C](C)C1CCCC(CO)O1 | 365.2 |
| C-H | CC(C)(C)C1CCCC([CH]O)O1 + [H] (hydrogen atom) | 399.1 |
| C-H | CC(C)(C)[C]1CCCC(CO)O1 + [H] (hydrogen atom) | 399.7 |
| C-H | CC(C)(C)C1CCC[C](CO)O1 + [H] (hydrogen atom) | 402.8 |
| C-O | [CH2]C1CCCC(C(C)(C)C)O1 + [OH] (hydroxyl radical) | 404.5 |
| C-H | CC(C)(C)C1C[CH]CC(CO)O1 + [H] (hydrogen atom) | 414.4 |
| C-H | CC(C)(C)C1[CH]CCC(CO)O1 + [H] (hydrogen atom) | 418.4 |
| C-H | CC(C)(C)C1CC[CH]C(CO)O1 + [H] (hydrogen atom) | 421.1 |
| C-H | [CH2]C(C)(C)C1CCCC(CO)O1 + [H] (hydrogen atom) | 426.5 |
| O-H | CC(C)(C)C1CCCC(C[O])O1 + [H] (hydrogen atom) | 446.2 |

**CC(C)(C)C1CCCC(F)O1**

| bond | radicals formed | bond dissociation enthalpy (kJ/mol) |
| --- | --- | --- |
| C-C | C[C](C)C (tert-butyl radical) + FC1CCC[CH]O1 | 359.4 |
| C-C | [CH3] (methyl radical) + C[C](C)C1CCCC(F)O1 | 365.8 |
| C-H | CC(C)(C)[C]1CCCC(F)O1 + [H] (hydrogen atom) | 403.4 |
| C-H | CC(C)(C)C1CCC[C](F)O1 + [H] (hydrogen atom) | 412.1 |
| C-H | CC(C)(C)C1C[CH]CC(F)O1 + [H] (hydrogen atom) | 416.5 |
| C-H | CC(C)(C)C1[CH]CCC(F)O1 + [H] (hydrogen atom) | 418.6 |
| C-H | [CH2]C(C)(C)C1CCCC(F)O1 + [H] (hydrogen atom) | 430.9 |
| C-F | CC(C)(C)C1CCC[CH]O1 + [F] (fluorine atom) | 495.7 |